# Isomers of C7H13O3P (calculated, isolated molecules, 298.15 K, ±2 kJ/mol)

isomer	enthalpy above the lowest of these (kJ/mol)
CP(C)C[C@H](C(=O)O)[C@H]1CO1	168.4
CO[C@H](O)/C=C/C(=O)P(C)C	219.1
C=CC/C=C/P(=O)(OC)OC	0.0
CC(=O)O[C@H](C=O)CP(C)C	103.2